Bonds broken and formed (calculated, gas phase, 298.15 K, bond dissociation enthalpies in kcal/mol, ±0.5 kcal/mol)

C#CCOCOC(C)=O + S → C#CCS + CC(=O)OCO: ΔH -7.4 kcal/mol
  broken: C-O in C#CCOCOC(C)=O 70.7, S-H in S 90.9
  formed: C-S in C#CCS 61.5, O-H in CC(=O)OCO 107.5

FC(F)(F)c1ccon1 + CCl → CF + FC(F)(Cl)c1ccon1: ΔH 14.0 kcal/mol
  broken: F-C in FC(F)(F)c1ccon1 125.5, C-Cl in CCl 83.6
  formed: F-C in CF 110.3, C-Cl in FC(F)(Cl)c1ccon1 84.8

O=[N+]([O-])CCC[N+](=O)[O-] + Br → O=[N+]([O-])CCC(Br)[N+](=O)[O-] + [H][H]: ΔH 17.3 kcal/mol
  broken: C-H in O=[N+]([O-])CCC[N+](=O)[O-] 95.4, Br-H in Br 87.2
  formed: C-Br in O=[N+]([O-])CCC(Br)[N+](=O)[O-] 61.2, H-H in [H][H] 104.1